**Isomers, calculated (gas phase, 298.15 K)**

C5H7NO3 (±0.8 kJ/mol)

isomer,enthalpy above the lowest of these (kJ/mol)
N#CC[C@@H](O)[C@@H](O)C=O,2.8
N#CC[C@@H](O)[C@H](O)C=O,0.0

C17H22N3O2PS (±4 kJ/mol)

isomer,enthalpy above the lowest of these (kJ/mol)
CCc1c(N(C(=O)c2cc(OC)sn2)P(C)C)cnc2c1CCC2,8.3
C[C@@H]1Cc2c(O)ccc(CP(C)C)c2C[C@H]1Sc1ncn(C=O)n1,0.0

C8H17NO2Si (±0.9 kJ/mol)

isomer,enthalpy above the lowest of these (kJ/mol)
C[Si](C)(C)CO[C@@H]1C[C@H]1C(N)=O,0.0
C[Si](C)(C)CO[C@@H]1C[C@@H]1C(N)=O,3.1

C17H17F (±3 kJ/mol)

isomer,enthalpy above the lowest of these (kJ/mol)
Fc1ccc([C@@H]2CC[C@H]2Cc2ccccc2)cc1,5.3
Cc1ccc([C@@H]2CC[C@H]2c2ccc(F)cc2)cc1,0.0